Conformers, computed (isolated molecules, atoms numbered as in the SMILES, hydrogens last, machine-learned potential, ±0.004 eV)

**C#C[C@@H](OCC)C(C)(C)c1cnnc2ocnc12**

conformer,shape,energy above the lowest (eV)
1,C2-C3-O4-C5 -70°; C3-O4-C5-C6 -179°; C2-C3-C7-C8 61°; C3-C7-C10-C11 123°,0.000
2,C2-C3-O4-C5 -69°; C3-O4-C5-C6 -178°; C2-C3-C7-C8 -65°; C3-C7-C10-C11 -123°,0.012
3,C2-C3-O4-C5 -74°; C3-O4-C5-C6 -79°; C2-C3-C7-C8 61°; C3-C7-C10-C11 122°,0.025
4,C2-C3-O4-C5 -69°; C3-O4-C5-C6 -176°; C2-C3-C7-C8 55°; C3-C7-C10-C11 -3°,0.060

**COC(=O)[C@@]1(C(C)=O)CO[C@@H](OC)C1**

conformer,shape,energy above the lowest (eV)
1,C1-O2-C3-O4 -3°; O2-C3-C5-C6 75°; C3-C5-C6-C7 44°; O10-C11-O12-C13 -62°,0.000
2,C1-O2-C3-O4 -1°; O2-C3-C5-C6 57°; C3-C5-C6-C7 59°; O10-C11-O12-C13 -67°,0.033
3,C1-O2-C3-O4 4°; O2-C3-C5-C6 80°; C3-C5-C6-C7 -178°; O10-C11-O12-C13 -63°,0.044
4,C1-O2-C3-O4 -4°; O2-C3-C5-C6 -76°; C3-C5-C6-C7 167°; O10-C11-O12-C13 -65°,0.050
5,C1-O2-C3-O4 4°; O2-C3-C5-C6 -108°; C3-C5-C6-C7 40°; O10-C11-O12-C13 -62°,0.057

**COC(=O)[C@@]1(C(C)=O)CO[C@H](OC)C1**

conformer,shape,energy above the lowest (eV)
1,C1-O2-C3-O4 1°; O2-C3-C5-C6 -60°; C3-C5-C6-C7 -55°; O10-C11-O12-C13 66°,0.000
2,C1-O2-C3-O4 5°; O2-C3-C5-C6 73°; C3-C5-C6-C7 -162°; O10-C11-O12-C13 65°,0.014
3,C1-O2-C3-O4 0°; O2-C3-C5-C6 -176°; C3-C5-C6-C7 -79°; O10-C11-O12-C13 61°,0.020
4,C1-O2-C3-O4 -2°; O2-C3-C5-C6 -51°; C3-C5-C6-C7 111°; O10-C11-O12-C13 65°,0.032
5,C1-O2-C3-O4 0°; O2-C3-C5-C6 103°; C3-C5-C6-C7 71°; O10-C11-O12-C13 66°,0.055

**CN(C)[C@@H]1N[C@@]2(N(C)C)[C@@H](CCC[C@@H]2/N=N\c2nncs2)CS1**

conformer,shape,energy above the lowest (eV)
1,C1-N2-C4-N5 64°; N5-C6-N7-C8 -53°; C13-C14-N15-N16 143°; N15-N16-C17-N18 -47°; N2 on C4 equatorial; N7 on C6 axial; C14 on C6 equatorial; C11 on C10 equatorial; N5 on C6 equatorial; N7 on C6 axial; C22 on C10 equatorial; N15 on C14 equatorial,0.000
2,C1-N2-C4-N5 174°; N5-C6-N7-C8 166°; C13-C14-N15-N16 123°; N15-N16-C17-N18 -71°; N2 on C4 equatorial; N7 on C6 axial; C14 on C6 equatorial; C11 on C10 equatorial; N5 on C6 equatorial; N7 on C6 axial; C22 on C10 equatorial; N15 on C14 equatorial,0.031

**CN(C)[C@@H]1N[C@@]2(N(C)C)[C@H](CCC[C@@H]2/N=N\c2nncs2)CS1**

conformer,shape,energy above the lowest (eV)
1,C1-N2-C4-N5 -64°; N5-C6-N7-C8 -62°; C13-C14-N15-N16 88°; N15-N16-C17-N18 69°; N2 on C4 equatorial; N7 on C6 axial; C14 on C6 equatorial; C11 on C10 axial; N5 on C6 axial; N7 on C6 equatorial; C22 on C10 equatorial; N15 on C14 axial,0.000
2,C1-N2-C4-N5 67°; N5-C6-N7-C8 -36°; C13-C14-N15-N16 103°; N15-N16-C17-N18 -62°; N2 on C4 equatorial; N7 on C6 axial; C14 on C6 equatorial; C11 on C10 axial; N5 on C6 axial; N7 on C6 equatorial; C22 on C10 equatorial; N15 on C14 axial,0.074

**CO[C@@H](Cl)CCc1ccc(N)cc1**

conformer,shape,energy above the lowest (eV)
1,C1-O2-C3-Cl4 72°; O2-C3-C5-C6 60°; C3-C5-C6-C7 56°; C5-C6-C7-C8 73°; C9-C10-N11-H24 156°,0.000
2,C1-O2-C3-Cl4 70°; O2-C3-C5-C6 176°; C3-C5-C6-C7 -58°; C5-C6-C7-C8 103°; C9-C10-N11-H24 156°,0.006
3,C1-O2-C3-Cl4 69°; O2-C3-C5-C6 176°; C3-C5-C6-C7 -57°; C5-C6-C7-C8 104°; C9-C10-N11-H24 -27°,0.010
4,C1-O2-C3-Cl4 69°; O2-C3-C5-C6 64°; C3-C5-C6-C7 178°; C5-C6-C7-C8 86°; C9-C10-N11-H24 156°,0.054
5,C1-O2-C3-Cl4 69°; O2-C3-C5-C6 175°; C3-C5-C6-C7 -176°; C5-C6-C7-C8 94°; C9-C10-N11-H24 27°,0.060